# Vibrations (calculated, gas phase, harmonic)

## COP(=O)(OC)Oc1cccc(CF)c1, C9H12FO4P

Vibrational wavenumbers, cm⁻¹: 12, 15, 34, 53, 71, 98, 102, 114, 178, 192, 211, 212, 244, 279, 318, 379, 422, 432, 447, 503, 531, 560, 581, 628, 700, 738, 798, 803, 887, 894, 902, 926, 995, 998, 1020, 1048, 1086, 1100, 1108, 1115, 1178, 1185, 1192, 1193, 1219, 1220, 1276, 1281, 1306, 1316, 1348, 1405, 1479, 1483, 1487, 1509, 1510, 1511, 1517, 1518, 1531, 1643, 1658, 3053, 3058, 3059, 3102, 3144, 3144, 3173, 3175, 3194, 3197, 3215, 3222
Zero-point energy: 5.668 eV
Entropy at 298.15 K (vibrations below 60 cm^-1 counted as 60): 540.6 J/(mol K)
Rotational constants (GHz): 1.029, 0.276, 0.265

## COP(=O)(OC)Oc1cccc(CSC)c1, C10H15O4PS

Vibrational wavenumbers, cm⁻¹: 12, 17, 32, 47, 63, 72, 85, 92, 103, 138, 184, 191, 206, 216, 242, 276, 310, 312, 356, 385, 428, 455, 501, 530, 548, 590, 613, 694, 716, 729, 769, 803, 804, 868, 887, 906, 912, 916, 979, 988, 1001, 1012, 1023, 1100, 1103, 1116, 1174, 1182, 1190, 1192, 1193, 1219, 1220, 1261, 1288, 1312, 1328, 1351, 1357, 1466, 1475, 1481, 1484, 1488, 1491, 1508, 1510, 1516, 1518, 1528, 1643, 1652, 3039, 3053, 3058, 3061, 3110, 3126, 3144, 3146, 3148, 3173, 3175, 3179, 3198, 3200, 3216
Zero-point energy: 6.657 eV
Entropy at 298.15 K (vibrations below 60 cm^-1 counted as 60): 587.6 J/(mol K)
Rotational constants (GHz): 0.696, 0.266, 0.219

## COP(=O)(OC)Oc1cccc(C[N+](=O)[O-])c1, C9H12NO6P

Vibrational wavenumbers, cm⁻¹: 15, 18, 32, 35, 53, 70, 93, 102, 102, 114, 187, 212, 237, 246, 253, 313, 337, 415, 429, 456, 476, 501, 515, 532, 565, 609, 656, 698, 720, 792, 800, 832, 888, 896, 917, 927, 944, 983, 995, 1015, 1026, 1098, 1107, 1114, 1181, 1186, 1192, 1193, 1207, 1220, 1221, 1284, 1310, 1318, 1346, 1348, 1405, 1481, 1483, 1485, 1488, 1510, 1511, 1517, 1518, 1529, 1614, 1644, 1654, 3059, 3060, 3111, 3146, 3146, 3174, 3175, 3185, 3191, 3205, 3214, 3218
Zero-point energy: 5.954 eV
Entropy at 298.15 K (vibrations below 60 cm^-1 counted as 60): 576.1 J/(mol K)
Rotational constants (GHz): 0.805, 0.218, 0.198

## COP(=O)(OC)c1cccc(CC(=O)O)c1, C10H13O5P

Vibrational wavenumbers, cm⁻¹: 17, 28, 31, 55, 65, 88, 94, 106, 111, 157, 192, 220, 252, 267, 296, 315, 350, 370, 438, 443, 476, 513, 553, 572, 589, 653, 674, 708, 723, 797, 815, 857, 881, 916, 929, 947, 964, 1006, 1017, 1082, 1102, 1112, 1149, 1156, 1188, 1189, 1194, 1213, 1216, 1216, 1245, 1299, 1308, 1327, 1348, 1409, 1457, 1466, 1480, 1484, 1508, 1511, 1516, 1518, 1519, 1632, 1652, 1821, 3047, 3052, 3056, 3109, 3132, 3140, 3166, 3169, 3174, 3182, 3195, 3209, 3772
Zero-point energy: 6.150 eV
Entropy at 298.15 K (vibrations below 60 cm^-1 counted as 60): 562.8 J/(mol K)
Rotational constants (GHz): 0.789, 0.282, 0.248

## COc1ccc(-c2cccc(CC3CC3)c2)cc1, C17H18O

Vibrational wavenumbers, cm⁻¹: 16, 40, 51, 57, 97, 102, 106, 186, 235, 242, 258, 264, 300, 328, 344, 390, 424, 443, 463, 488, 533, 563, 583, 628, 654, 705, 720, 739, 774, 798, 809, 815, 826, 844, 849, 879, 901, 916, 925, 955, 967, 979, 993, 1001, 1016, 1029, 1046, 1065, 1073, 1087, 1106, 1128, 1132, 1143, 1183, 1186, 1197, 1201, 1213, 1215, 1224, 1255, 1282, 1304, 1311, 1331, 1340, 1344, 1350, 1416, 1436, 1472, 1475, 1480, 1490, 1506, 1518, 1518, 1521, 1559, 1619, 1635, 1654, 1663, 3022, 3029, 3075, 3090, 3140, 3145, 3158, 3158, 3169, 3170, 3181, 3181, 3185, 3198, 3206, 3218, 3226, 3240
Zero-point energy: 8.289 eV
Entropy at 298.15 K (vibrations below 60 cm^-1 counted as 60): 537.6 J/(mol K)
Rotational constants (GHz): 0.778, 0.191, 0.158

## COc1cccc(COC(C)=O)c1, C10H12O3

Vibrational wavenumbers, cm⁻¹: 22, 45, 61, 85, 100, 161, 181, 217, 278, 286, 311, 370, 436, 464, 478, 542, 560, 605, 627, 678, 712, 756, 808, 852, 892, 906, 942, 989, 991, 1013, 1030, 1061, 1073, 1084, 1109, 1178, 1183, 1205, 1226, 1270, 1294, 1307, 1340, 1361, 1397, 1419, 1471, 1481, 1488, 1494, 1498, 1507, 1517, 1534, 1647, 1652, 1792, 3026, 3066, 3090, 3095, 3142, 3150, 3159, 3181, 3182, 3196, 3210, 3228
Zero-point energy: 5.561 eV
Entropy at 298.15 K (vibrations below 60 cm^-1 counted as 60): 472.1 J/(mol K)
Rotational constants (GHz): 1.182, 0.532, 0.410